**Computed bond dissociation enthalpies (gas phase, 298.15 K, ±2 kJ/mol)**

COc1cscc1NC(C)=O

bond: radicals formed; bond dissociation enthalpy (kJ/mol)
C-O: methyl radical ([CH3]) + CC(=O)Nc1cscc1[O]; 238
C-N: COc1cscc1[NH] + acetyl radical (C[C]=O); 345
C-C: COc1cscc1N[C]=O + methyl radical ([CH3]); 372
N-H: COc1cscc1[N]C(C)=O + hydrogen atom ([H]); 405
C-H: [CH2]C(=O)Nc1cscc1OC + hydrogen atom ([H]); 409
C-H: [CH2]Oc1cscc1NC(C)=O + hydrogen atom ([H]); 412
C-O: methoxy radical (C[O]) + CC(=O)Nc1[c]csc1; 438
C-N: COc1[c]csc1 + CC([NH])=O; 481
C-H: COc1[c]scc1NC(C)=O + hydrogen atom ([H]); 497
C-H: COc1cs[c]c1NC(C)=O + hydrogen atom ([H]); 497

COc1cscc1OC

C-O: methyl radical ([CH3]) + COc1cscc1[O]; 249
C-H: [CH2]Oc1cscc1OC + hydrogen atom ([H]); 410
C-O: methoxy radical (C[O]) + COc1[c]csc1; 428
C-H: COc1[c]scc1OC + hydrogen atom ([H]); 495

COc1cscc1OC(C)=O

C-O: methyl radical ([CH3]) + CC(=O)Oc1cscc1[O]; 253
C-O: COc1cscc1[O] + acetyl radical (C[C]=O); 299
C-C: COc1cscc1O[C]=O + methyl radical ([CH3]); 394
C-H: [CH2]C(=O)Oc1cscc1OC + hydrogen atom ([H]); 412
C-H: [CH2]Oc1cscc1OC(C)=O + hydrogen atom ([H]); 412
C-O: COc1[c]csc1 + CC([O])=O; 423
C-O: methoxy radical (C[O]) + CC(=O)Oc1[c]csc1; 430
C-H: COc1cs[c]c1OC(C)=O + hydrogen atom ([H]); 494
C-H: COc1[c]scc1OC(C)=O + hydrogen atom ([H]); 496

COc1cscc1S

C-O: methyl radical ([CH3]) + [O]c1cscc1S; 244
S-H: COc1cscc1[S] + hydrogen atom ([H]); 331
C-S: COc1[c]csc1 + sulfanyl radical ([SH]); 385
C-H: [CH2]Oc1cscc1S + hydrogen atom ([H]); 412
C-O: methoxy radical (C[O]) + Sc1[c]csc1; 437
C-H: COc1cs[c]c1S + hydrogen atom ([H]); 496
C-H: COc1[c]scc1S + hydrogen atom ([H]); 496

COc1cscc1SC

C-O: methyl radical ([CH3]) + CSc1cscc1[O]; 249
C-S: COc1cscc1[S] + methyl radical ([CH3]); 274
C-S: COc1[c]csc1 + C[S]; 377
C-H: [CH2]Sc1cscc1OC + hydrogen atom ([H]); 399
C-H: [CH2]Oc1cscc1SC + hydrogen atom ([H]); 411
C-O: methoxy radical (C[O]) + CSc1[c]csc1; 434
C-H: COc1[c]scc1SC + hydrogen atom ([H]); 493
C-H: COc1cs[c]c1SC + hydrogen atom ([H]); 495

CS(=O)(=O)c1ccsc1

C-S: methyl radical ([CH3]) + O=[S](=O)c1ccsc1; 302
C-S: C[S](=O)=O + [c]1ccsc1; 356
C-H: [CH2]S(=O)(=O)c1ccsc1 + hydrogen atom ([H]); 436
C-H: CS(=O)(=O)c1[c]csc1 + hydrogen atom ([H]); 490
C-H: CS(=O)(=O)c1c[c]sc1 + hydrogen atom ([H]); 494
C-H: CS(=O)(=O)c1[c]scc1 + hydrogen atom ([H]); 502

CS(=O)(=O)c1cscc1-c1ccccc1

C-S: methyl radical ([CH3]) + O=[S](=O)c1cscc1-c1ccccc1; 310
C-S: C[S](=O)=O + [c]1cscc1-c1ccccc1; 353
C-H: [CH2]S(=O)(=O)c1cscc1-c1ccccc1 + hydrogen atom ([H]); 438
C-H: CS(=O)(=O)c1cscc1-c1c[c]ccc1 + hydrogen atom ([H]); 472
C-H: CS(=O)(=O)c1cscc1-c1cc[c]cc1 + hydrogen atom ([H]); 473
C-H: CS(=O)(=O)c1cscc1-c1[c]cccc1 + hydrogen atom ([H]); 473
C-H: CS(=O)(=O)c1cs[c]c1-c1ccccc1 + hydrogen atom ([H]); 495
C-H: CS(=O)(=O)c1[c]scc1-c1ccccc1 + hydrogen atom ([H]); 502
C-C: CS(=O)(=O)c1[c]csc1 + phenyl radical ([c]1ccccc1); 510

CS(=O)(=O)c1cscc1Br

C-S: methyl radical ([CH3]) + O=[S](=O)c1cscc1Br; 308
C-Br: CS(=O)(=O)c1[c]csc1 + bromine atom ([Br]); 348
C-S: C[S](=O)=O + Brc1[c]csc1; 354
C-H: [CH2]S(=O)(=O)c1cscc1Br + hydrogen atom ([H]); 437
C-H: CS(=O)(=O)c1cs[c]c1Br + hydrogen atom ([H]); 500
C-H: CS(=O)(=O)c1[c]scc1Br + hydrogen atom ([H]); 503